Isomers (calculated, isolated molecules, 298.15 K):

**C5H8BF2NO4 (±0.01 eV)**

{"isomer": "CC(=O)N[C@H]1O[C@@]1(B(O)O)C(F)F", "enthalpy_above_the_lowest_of_these_ev": 0.092}
{"isomer": "CC(=O)N[C@H]1O[C@]1(B(O)O)C(F)F", "enthalpy_above_the_lowest_of_these_ev": 0.000}

**C3H5N3O4 (±0.009 eV)**

{"isomer": "NC(=O)C/C(=N/O)[N+](=O)[O-]", "enthalpy_above_the_lowest_of_these_ev": 0.087}
{"isomer": "NC(=O)C/C(=N\\O)[N+](=O)[O-]", "enthalpy_above_the_lowest_of_these_ev": 0.000}

**C8H8Cl2S (±0.02 eV)**

{"isomer": "S[C@H](Cl)Cc1ccc(Cl)cc1", "enthalpy_above_the_lowest_of_these_ev": 0.071}
{"isomer": "SC[C@H](Cl)c1ccc(Cl)cc1", "enthalpy_above_the_lowest_of_these_ev": 0.000}

**C10H10O2 (±0.01 eV)**

{"isomer": "C=C(/C=C/O)Oc1ccccc1", "enthalpy_above_the_lowest_of_these_ev": 0.128}
{"isomer": "C=C(/C=C\\O)Oc1ccccc1", "enthalpy_above_the_lowest_of_these_ev": 0.000}